Isomers, computed (isolated molecules, 298.15 K):

C11H22S2 (±0.2 kcal/mol):

isomer: ΔH relative to the lowest isomer listed (kcal/mol)
CS[C@@H]1C[C@@H](C(C)(C)C)CC[C@@H]1S: 0.0
CS[C@@H]1C[C@H](C(C)(C)C)CC[C@H]1S: 0.1
CS[C@@H]1C[C@@H](C(C)(C)C)CC[C@H]1S: 0.9
CS[C@@H]1C[C@H](C(C)(C)C)CC[C@@H]1S: 1.0

C14H17F3N4O (±0.9 kcal/mol):

Cc1nc(C(=O)[C@@H]2CC[C@@H](C(F)(F)F)CC[C@H](C#N)C2)n[nH]1: 0.0
CCn1nnc([C@@](CCc2ccccc2)(OC)C(F)(F)F)n1: 31.9

C9H14O4S (±0.2 kcal/mol):

CC(=O)C[C@@H]1CC[C@@H](S(C)(=O)=O)C1=O: 0.0
CC(=O)C[C@@H]1CC[C@H](S(C)(=O)=O)C1=O: 0.2